**Calculated reaction energies (gas phase, 298.15 K, ±2 to 5 kJ/mol)**

| reaction | type | ΔH (kJ/mol) | Gibbs energy of reaction (kJ/mol) |
| --- | --- | --- | --- |
| CC(F)Oc1cccc(C(=O)Oc2ccccc2)c1 + nitric acid, O[N+](=O)[O-] -> CC(F)Oc1cccc(C(=O)Oc2ccccc2[N+](=O)[O-])c1 + water, O | nitration of the aromatic ring with nitric acid | -109 | -100 |
| CC(F)Oc1cccc(C(=O)Oc2ccccc2)c1 + water, O -> CC(F)Oc1cccc(C(=O)O)c1 + phenol, Oc1ccccc1 | hydrolysis of the C(=O)-O bond | -7 | -15 |
| CC(F)Oc1cccc(C(=O)Oc2ccccc2)c1 + chlorine, ClCl -> O=C(Oc1ccccc1)c1cccc(OC(F)CCl)c1 + hydrogen chloride, Cl | chlorination of a saturated carbon | -102 | -99 |
| CC(F)Oc1cccc(C(=O)Oc2ccccc2)c1 + chlorine, ClCl -> CC(F)(Cl)Oc1cccc(C(=O)Oc2ccccc2)c1 + hydrogen chloride, Cl | chlorination of a saturated carbon | -123 | -118 |
| O=C(O)CC1=CC1F + bromine, BrBr -> O=C(O)CC1(Br)C(F)C1Br | addition of bromine to the C=C bond | -152 | -101 |
| O=C(O)CC1=CC1F + methane, C -> CCC1=CC1F + formic acid, O=CO | exchange of groups with methane | 31 | 23 |
| O=C(O)CC1=CC1F + hydrogen chloride, Cl -> O=C(O)CC1C(F)C1Cl | addition of hydrogen chloride to the C=C bond | -113 | -65 |
| O=C(O)CC1=CC1F + water, O -> O=C(O)CC1C(O)C1F | addition of water to the C=C bond | -106 | -53 |
| OC(=CC1CCC1)Cc1ccc(F)cc1 + bromine, BrBr -> OC(Br)(Cc1ccc(F)cc1)C(Br)C1CCC1 | addition of bromine to the C=C bond | -120 | -66 |
| OC(=CC1CCC1)Cc1ccc(F)cc1 + water, O -> OC(Cc1ccc(F)cc1)C(O)C1CCC1 | addition of water to the C=C bond | -36 | 13 |
| OC(=CC1CCC1)Cc1ccc(F)cc1 + chlorine, ClCl -> OC(=CC1(Cl)CCC1)Cc1ccc(F)cc1 + hydrogen chloride, Cl | chlorination of a saturated carbon | -145 | -139 |
| OC(=CC1CCC1)Cc1ccc(F)cc1 + chlorine, ClCl -> OC(=CC1CCC1)Cc1ccc(F)c(Cl)c1 + hydrogen chloride, Cl | chlorination of the aromatic ring | -112 | -110 |
| NCN1CCC(Cl)CC1=O -> NCN1CC=CCC1=O + hydrogen chloride, Cl | loss of hydrogen chloride | 61 | 13 |
| NCN1CCC(Cl)CC1=O -> NCN1CCC=CC1=O + hydrogen chloride, Cl | loss of hydrogen chloride | 57 | 12 |
| NCN1CCC(Cl)CC1=O + water, O -> NCN1CCC(O)CC1=O + hydrogen chloride, Cl | exchange of chlorine for hydroxyl | 19 | 21 |
| NCN1CCC(Cl)CC1=O + chlorine, ClCl -> NCN1CCC(Cl)(Cl)CC1=O + hydrogen chloride, Cl | chlorination of a saturated carbon | -118 | -115 |
| NCC(=O)NCc1ccccc1 + chlorine, ClCl -> NCC(=O)NC(Cl)c1ccccc1 + hydrogen chloride, Cl | chlorination of a saturated carbon | -125 | -124 |
| NCC(=O)NCc1ccccc1 + chlorine, ClCl -> NCC(=O)NCc1ccccc1Cl + hydrogen chloride, Cl | chlorination of the aromatic ring | -127 | -124 |
| NCC(=O)NCc1ccccc1 + water, O -> glycine, NCC(=O)O + aminomethylbenzene, NCc1ccccc1 | hydrolysis of the C(=O)-N bond | 33 | 23 |
| NCC(=O)NCc1ccccc1 + chlorine, ClCl -> NC(Cl)C(=O)NCc1ccccc1 + hydrogen chloride, Cl | chlorination of a saturated carbon | -132 | -129 |
| O=Cc1ccc(C(F)(F)F)cn1 + nitric acid, O[N+](=O)[O-] -> O=Cc1ncc(C(F)(F)F)cc1[N+](=O)[O-] + water, O | nitration of the aromatic ring with nitric acid | -76 | -71 |
| O=Cc1ccc(C(F)(F)F)cn1 + chlorine, ClCl -> O=Cc1cc(Cl)c(C(F)(F)F)cn1 + hydrogen chloride, Cl | chlorination of the aromatic ring | -108 | -105 |
| O=Cc1ccc(C(F)(F)F)cn1 + hydrogen, [H][H] -> OCc1ccc(C(F)(F)F)cn1 | hydrogenation of the C=O bond | -77 | -41 |
| NCc1ccnc(Cl)c1 + methane, C -> methylamine, CN + Cc1ccnc(Cl)c1 | exchange of groups with methane | 16 | 6 |
| NCc1ccnc(Cl)c1 + chlorine, ClCl -> NCc1cc(Cl)ncc1Cl + hydrogen chloride, Cl | chlorination of the aromatic ring | -119 | -115 |
| NCc1ccnc(Cl)c1 + chlorine, ClCl -> NC(Cl)c1ccnc(Cl)c1 + hydrogen chloride, Cl | chlorination of a saturated carbon | -138 | -134 |
| NCc1ccnc(Cl)c1 + chlorine, ClCl -> NCc1cc(Cl)nc(Cl)c1 + hydrogen chloride, Cl | chlorination of the aromatic ring | -126 | -124 |
| CS(=O)(=O)C1=CCCC1Br + water, O -> CS(=O)(=O)C1C(O)CCC1Br | addition of water to the C=C bond | -46 | 3 |
| CS(=O)(=O)C1=CCCC1Br -> CS(=O)(=O)C1=CCC=C1 + hydrogen bromide, Br | loss of hydrogen bromide | 59 | 12 |
| CS(=O)(=O)C1=CCCC1Br + hydrogen bromide, Br -> CS(=O)(=O)C1(Br)CCCC1Br | addition of hydrogen bromide to the C=C bond | -49 | -2 |
| CS(=O)(=O)C1=CCCC1Br + chlorine, ClCl -> CS(=O)(=O)C1=CCCC1(Cl)Br + hydrogen chloride, Cl | chlorination of a saturated carbon | -99 | -94 |